Enthalpies of isomers, computed (gas phase, 298.15 K)

C11H11NO2 (±0.6 kcal/mol)

| isomer | relative enthalpy (kcal/mol) |
| --- | --- |
| CC(=O)c1c[nH]c2cc(CO)ccc12 | 0.0 |
| O=C(O)C/C=C/C=C/c1ccncc1 | 13.4 |
| C#CCOC(=O)NCc1ccccc1 | 36.2 |

C12H18ClF3O2 (±0.3 kcal/mol)

| isomer | relative enthalpy (kcal/mol) |
| --- | --- |
| CC(C)(C)[C@]1(Cl)C[C@H](C(F)(F)F)CC[C@@H]1C(=O)O | 0.0 |
| CC(C)(C)[C@]1(Cl)C[C@H](C(F)(F)F)CC[C@H]1C(=O)O | 0.5 |
| CC(C)(C)[C@]1(Cl)C[C@@H](C(F)(F)F)CC[C@H]1C(=O)O | 5.3 |
| CC(C)(C)[C@]1(Cl)C[C@@H](C(F)(F)F)CC[C@@H]1C(=O)O | 5.7 |

C13H13F2N3O2S2 (±0.3 kcal/mol)

| isomer | relative enthalpy (kcal/mol) |
| --- | --- |
| O=S(=O)(c1ncnc2ccccc12)[C@]1(F)[C@H](S)CCN[C@H]1F | 0.0 |
| O=S(=O)(c1ncnc2ccccc12)[C@]1(F)[C@@H](F)NCC[C@H]1S | 2.8 |
| O=S(=O)(c1ncnc2ccccc12)[C@]1(F)[C@@H](S)CCN[C@@H]1F | 2.8 |
| O=S(=O)(c1ncnc2ccccc12)[C@@]1(F)[C@@H](F)NCC[C@H]1S | 3.6 |

C11H14N2O (±0.2 kcal/mol)

| isomer | relative enthalpy (kcal/mol) |
| --- | --- |
| CC(=O)NC/C=N/Cc1ccccc1 | 0.0 |
| CC(=O)NC/C=N\Cc1ccccc1 | 4.2 |

C14H24F4N2O3S (±0.3 kcal/mol)

| isomer | relative enthalpy (kcal/mol) |
| --- | --- |
| CNCS(=O)(=O)C(C)(C)[C@H]1CC[C@@H](C(F)(F)NC(=O)CC(F)F)C1 | 0.0 |
| CNCS(=O)(=O)C(C)(C)[C@H]1CC[C@H](C(F)(F)NC(=O)CC(F)F)C1 | 0.1 |

C14H13ClO2 (±0.3 kcal/mol)

| isomer | relative enthalpy (kcal/mol) |
| --- | --- |
| COC(=O)[C@@H]1C=C[C@H](c2ccc(Cl)cc2)C=C1 | 0.0 |
| COC(=O)[C@@H]1C=C[C@@H](c2ccc(Cl)cc2)C=C1 | 0.9 |

C10H12BrN (±0.2 kcal/mol)

| isomer | relative enthalpy (kcal/mol) |
| --- | --- |
| BrC/C=N/CCc1ccccc1 | 0.0 |
| BrC/C=N\CCc1ccccc1 | 3.0 |

C9H10N2O4 (±0.2 kcal/mol)

| isomer | relative enthalpy (kcal/mol) |
| --- | --- |
| O=C(O[C@H]1OCC[C@H]2O[C@@H]12)c1cn[nH]c1 | 0.0 |
| O=C(O[C@H]1OCC[C@@H]2O[C@H]12)c1cn[nH]c1 | 0.8 |